Relaxed molecules, calculated positions (Å). Atoms in the order of the SMILES, hydrogens last

## N#CCc1cccc(CCl)c1

N1: at (1.909, 1.197, -3.449)
C2: at (1.369, 0.321, -2.925)
C3: at (0.682, -0.784, -2.249)
C4: at (-0.024, -0.326, -0.993)
C5: at (-1.368, 0.039, -1.034)
C6: at (-2.009, 0.470, 0.120)
C7: at (-1.312, 0.540, 1.320)
C8: at (0.032, 0.181, 1.371)
C9: at (0.784, 0.238, 2.660)
Cl10: at (0.770, -1.360, 3.485)
C11: at (0.668, -0.251, 0.209)
H12: at (-0.028, -1.221, -2.949)
H13: at (1.422, -1.548, -2.014)
H14: at (-1.910, -0.015, -1.969)
H15: at (-3.052, 0.752, 0.084)
H16: at (-1.812, 0.869, 2.221)
H17: at (0.338, 0.942, 3.354)
H18: at (1.830, 0.489, 2.508)
H19: at (1.713, -0.534, 0.249)

## NCC(=O)COS(=O)(=O)O

N1: at (-0.595, -0.519, 1.624)
C2: at (-1.548, -0.286, 0.521)
C3: at (-0.961, -0.852, -0.766)
O4: at (-1.271, -1.946, -1.169)
C5: at (0.017, -0.002, -1.561)
O6: at (0.393, 1.172, -0.839)
S7: at (1.846, 1.178, -0.180)
O8: at (2.821, 1.019, -1.192)
O9: at (1.828, 2.310, 0.665)
O10: at (1.818, -0.140, 0.628)
H11: at (-0.639, -1.490, 1.909)
H12: at (-0.856, 0.037, 2.427)
H13: at (-2.506, -0.777, 0.684)
H14: at (-1.691, 0.787, 0.421)
H15: at (-0.485, 0.329, -2.469)
H16: at (0.885, -0.597, -1.840)
H17: at (0.941, -0.222, 1.141)

## O=C(/C=C/Cc1ccccc1)OCOC(F)(F)F

O1: at (1.202, -1.855, -2.353)
C2: at (0.509, -1.054, -1.784)
C3: at (0.806, -0.376, -0.511)
C4: at (1.946, -0.647, 0.126)
C5: at (2.384, -0.043, 1.426)
C6: at (1.411, 0.937, 2.019)
C7: at (0.399, 0.500, 2.872)
C8: at (-0.527, 1.398, 3.392)
C9: at (-0.451, 2.746, 3.061)
C10: at (0.553, 3.190, 2.209)
C11: at (1.478, 2.289, 1.692)
O12: at (-0.700, -0.638, -2.271)
C13: at (-1.100, -1.255, -3.467)
O14: at (-1.698, -2.515, -3.211)
C15: at (-3.025, -2.494, -2.989)
F16: at (-3.371, -1.679, -1.992)
F17: at (-3.409, -3.718, -2.689)
F18: at (-3.706, -2.090, -4.068)
H19: at (0.075, 0.324, -0.132)
H20: at (2.618, -1.368, -0.329)
H21: at (3.353, 0.437, 1.267)
H22: at (2.570, -0.859, 2.130)
H23: at (0.338, -0.550, 3.130)
H24: at (-1.304, 1.044, 4.056)
H25: at (-1.169, 3.445, 3.467)
H26: at (0.619, 4.237, 1.950)
H27: at (2.258, 2.640, 1.029)
H28: at (-0.245, -1.464, -4.096)
H29: at (-1.809, -0.582, -3.937)